## Calculated bond dissociation enthalpies (gas phase, 298.15 K, ±2 kJ/mol)

### CC(=O)NCOCCl

{"bond": "C-C", "radicals_formed": "[CH3] + O=[C]NCOCCl", "bond_dissociation_enthalpy_kj_per_mol": 373.7}
{"bond": "C-N", "radicals_formed": "C[C]=O + [NH]COCCl", "bond_dissociation_enthalpy_kj_per_mol": 401.4}
{"bond": "C-N", "radicals_formed": "CC([NH])=O + [CH2]OCCl", "bond_dissociation_enthalpy_kj_per_mol": 407.2}
{"bond": "C-O", "radicals_formed": "[CH2]NC(C)=O + [O]CCl", "bond_dissociation_enthalpy_kj_per_mol": 345.5}
{"bond": "C-O", "radicals_formed": "CC(=O)NC[O] + [CH2]Cl", "bond_dissociation_enthalpy_kj_per_mol": 362.5}
{"bond": "C-Cl", "radicals_formed": "[CH2]OCNC(C)=O + [Cl]", "bond_dissociation_enthalpy_kj_per_mol": 354.7}
{"bond": "C-H", "radicals_formed": "[CH2]C(=O)NCOCCl + [H]", "bond_dissociation_enthalpy_kj_per_mol": 413.0}
{"bond": "N-H", "radicals_formed": "CC(=O)[N]COCCl + [H]", "bond_dissociation_enthalpy_kj_per_mol": 455.7}
{"bond": "C-H", "radicals_formed": "CC(=O)N[CH]OCCl + [H]", "bond_dissociation_enthalpy_kj_per_mol": 403.9}
{"bond": "C-H", "radicals_formed": "CC(=O)NCO[CH]Cl + [H]", "bond_dissociation_enthalpy_kj_per_mol": 410.6}

### NCC1CCCC1C(N)=O

{"bond": "C-N", "radicals_formed": "[NH2] + [CH2]C1CCCC1C(N)=O", "bond_dissociation_enthalpy_kj_per_mol": 370.9}
{"bond": "C-C", "radicals_formed": "[CH2]N + NC(=O)C1[CH]CCC1", "bond_dissociation_enthalpy_kj_per_mol": 348.1}
{"bond": "C-C", "radicals_formed": "NCC1[CH]CCC1 + N[C]=O", "bond_dissociation_enthalpy_kj_per_mol": 369.7}
{"bond": "C-N", "radicals_formed": "NCC1CCCC1[C]=O + [NH2]", "bond_dissociation_enthalpy_kj_per_mol": 424.2}
{"bond": "N-H", "radicals_formed": "[NH]CC1CCCC1C(N)=O + [H]", "bond_dissociation_enthalpy_kj_per_mol": 415.9}
{"bond": "C-H", "radicals_formed": "N[CH]C1CCCC1C(N)=O + [H]", "bond_dissociation_enthalpy_kj_per_mol": 390.6}
{"bond": "C-H", "radicals_formed": "NC[C]1CCCC1C(N)=O + [H]", "bond_dissociation_enthalpy_kj_per_mol": 397.5}
{"bond": "C-H", "radicals_formed": "NCC1[CH]CCC1C(N)=O + [H]", "bond_dissociation_enthalpy_kj_per_mol": 411.8}
{"bond": "C-H", "radicals_formed": "NCC1C[CH]CC1C(N)=O + [H]", "bond_dissociation_enthalpy_kj_per_mol": 411.1}
{"bond": "C-H", "radicals_formed": "NCC1CC[CH]C1C(N)=O + [H]", "bond_dissociation_enthalpy_kj_per_mol": 414.2}
{"bond": "C-H", "radicals_formed": "NCC1CCC[C]1C(N)=O + [H]", "bond_dissociation_enthalpy_kj_per_mol": 384.7}
{"bond": "N-H", "radicals_formed": "[NH]C(=O)C1CCCC1CN + [H]", "bond_dissociation_enthalpy_kj_per_mol": 475.2}

### CS(=O)(=O)c1ccc(N)cc1N

{"bond": "C-S", "radicals_formed": "[CH3] + Nc1ccc([S](=O)=O)c(N)c1", "bond_dissociation_enthalpy_kj_per_mol": 302.6}
{"bond": "C-S", "radicals_formed": "C[S](=O)=O + Nc1[c]ccc(N)c1", "bond_dissociation_enthalpy_kj_per_mol": 377.9}
{"bond": "C-N", "radicals_formed": "CS(=O)(=O)c1cc[c]cc1N + [NH2]", "bond_dissociation_enthalpy_kj_per_mol": 443.8}
{"bond": "C-N", "radicals_formed": "CS(=O)(=O)c1[c]cc(N)cc1 + [NH2]", "bond_dissociation_enthalpy_kj_per_mol": 459.2}
{"bond": "C-H", "radicals_formed": "[CH2]S(=O)(=O)c1ccc(N)cc1N + [H]", "bond_dissociation_enthalpy_kj_per_mol": 435.3}
{"bond": "C-H", "radicals_formed": "CS(=O)(=O)c1[c]cc(N)cc1N + [H]", "bond_dissociation_enthalpy_kj_per_mol": 479.5}
{"bond": "C-H", "radicals_formed": "CS(=O)(=O)c1c[c]c(N)cc1N + [H]", "bond_dissociation_enthalpy_kj_per_mol": 480.2}
{"bond": "N-H", "radicals_formed": "CS(=O)(=O)c1ccc([NH])cc1N + [H]", "bond_dissociation_enthalpy_kj_per_mol": 393.9}
{"bond": "C-H", "radicals_formed": "CS(=O)(=O)c1ccc(N)[c]c1N + [H]", "bond_dissociation_enthalpy_kj_per_mol": 478.2}
{"bond": "N-H", "radicals_formed": "CS(=O)(=O)c1ccc(N)cc1[NH] + [H]", "bond_dissociation_enthalpy_kj_per_mol": 405.2}